# Bonds broken and formed (calculated, isolated molecules, 298.15 K, bond dissociation enthalpies in kJ/mol, ±2 kJ/mol)

NC(=O)C1CCCC1C1CC1 + [H][H] (hydrogen) → NC(=O)C1CCCC1 (carbamoylcyclopentane) + C1CC1 (cyclopropane): ΔH -19.2 kJ/mol
  broken: C-C in NC(=O)C1CCCC1C1CC1 404.3, H-H in [H][H] (hydrogen) 435.4
  formed: C-H in NC(=O)C1CCCC1 (carbamoylcyclopentane) 404.2, C-H in C1CC1 (cyclopropane) 454.7

CCCC#CCC=O + BrBr (bromine) → O=CCC#CCBr + CCBr (bromoethane): ΔH -14.6 kJ/mol
  broken: C-C in CCCC#CCC=O 327.4, Br-Br in BrBr (bromine) 192.5
  formed: C-Br in O=CCC#CCBr 238.0, C-Br in CCBr (bromoethane) 296.5